Electron affinities of radicals (calculated, isolated molecules, 298.15 K, ±0.5 kcal/mol):

| radical | anion | electron affinity (kcal/mol) |
| --- | --- | --- |
| [CH2]C(=O)c1ncccc1P(C)C | [CH2-]C(=O)c1ncccc1P(C)C | 51.8 |
| CC(C)(C)c1cccnc1C([O])=O | CC(C)(C)c1cccnc1C(=O)[O-] | 85.8 |
| CC(C)(C)c1ncccc1C([NH])=O | CC(C)(C)c1ncccc1C([NH-])=O | 76.7 |
| CC(C)(C)c1ncccc1[NH] | CC(C)(C)c1ncccc1[NH-] | 45.2 |
| CC(C)(C)c1ncccc1[S] | CC(C)(C)c1ncccc1[S-] | 61.4 |
| CC(C)c1cccnc1CC[O] | CC(C)c1cccnc1CC[O-] | 50.8 |